Bond lengths and angles of Cc1ccc(/C=C(\O)Cc2ccc(Cl)cc2)cc1, computed (isolated molecules, atoms numbered as in the SMILES, hydrogens last)

bond: length (Å)
C1-C2: 1.502
C2:C3: 1.391
C3:C4: 1.393
C4:C5: 1.398
C5-C6: 1.471
C6=C7: 1.341
C7-O8: 1.364
C7-C9: 1.501
C9-C10: 1.501
C10:C11: 1.393
C11:C12: 1.390
C12:C13: 1.388
C13-Cl14: 1.732
C13:C15: 1.388
C15:C16: 1.390
C5:C17: 1.400
C17:C18: 1.386
C18:C2: 1.397
C16:C10: 1.394

angle: value (degrees)
C1-C2-C3: 121.4
C1-C2-C18: 120.7
C3-C2-C18: 117.9
C2-C3-C4: 121.2
C3-C4-C5: 121.0
C4-C5-C6: 122.5
C4-C5-C17: 117.6
C6-C5-C17: 119.9
C5-C6-C7: 125.0
C6-C7-O8: 124.5
C6-C7-C9: 125.6
O8-C7-C9: 109.9
C7-C9-C10: 114.4
C9-C10-C11: 120.8